## Bonds broken and formed (computed, gas phase, 298.15 K, bond dissociation enthalpies in kcal/mol, ±0.5 kcal/mol)

C=CCC(=O)OCC(=O)OC + OO → C=CC(O)C(=O)OCC(=O)OC + O; broken C-H in C=CCC(=O)OCC(=O)OC 81.9, O-O in OO 50.1; formed C-O in C=CC(O)C(=O)OCC(=O)OC 77.0, H-O in O 118.6; ΔH 132.0 - 195.6 = -63.6 kcal/mol

C=CCC(=O)OCC(C)=O + BrBr → CC(=O)COC(=O)CBr + C=CBr; broken C-C in C=CCC(=O)OCC(C)=O 96.6, Br-Br in BrBr 46.0; formed C-Br in CC(=O)COC(=O)CBr 63.0, C-Br in C=CBr 79.8; ΔH 142.6 - 142.8 = -0.2 kcal/mol

C=CCC(=O)OCC=O + [H][H] → C=CCC=O + O=CCO; broken C-O in C=CCC(=O)OCC=O 100.0, H-H in [H][H] 104.1; formed C-H in C=CCC=O 88.8, O-H in O=CCO 108.6; ΔH 204.1 - 197.4 = 6.7 kcal/mol

C=CCC(=O)OCCN + OO → C=C(O)CC(=O)OCCN + O; broken C-H in C=CCC(=O)OCCN 109.2, O-O in OO 50.1; formed C-O in C=C(O)CC(=O)OCCN 111.9, H-O in O 118.6; ΔH 159.3 - 230.5 = -71.2 kcal/mol